Computed acidities (isolated molecules, 298.15 K, ±0.019 eV)

C=CC(O)C1CO1:

| ion formed | atom | deprotonation enthalpy (eV) |
| --- | --- | --- |
| C=CC([O-])C1CO1 | O | 15.901 |

C=C(C)CC(=C)O:

| ion formed | atom | deprotonation enthalpy (eV) |
| --- | --- | --- |
| C=C(C)CC(=C)[O-] | O | 15.355 |

CC(C)(C)CC(O)CN:

| ion formed | atom | deprotonation enthalpy (eV) |
| --- | --- | --- |
| CC(C)(C)CC([O-])CN | O | 16.020 |

CO[SiH2]O:

| ion formed | atom | deprotonation enthalpy (eV) |
| --- | --- | --- |
| CO[SiH2][O-] | O | 15.359 |